Distorted molecules, calculated positions (bohr) and forces (hartree/bohr, ±0.00018). Atoms in the order of the SMILES, hydrogens last

C=C[C@H]1C(=O)NC(=O)[C@H]1SC:

Energy above the relaxed shape: 0.0137 hartree

atom x y z Fx Fy Fz
C1 5.820 -1.369 1.140 -0.0436 0.0215 -0.0221
C2 3.706 -1.171 -0.258 0.0036 0.0193 0.0244
C3 1.811 0.981 -0.035 0.0432 0.0015 0.0214
C4 1.530 2.448 -2.478 -0.0725 -0.0126 0.0375
O5 2.926 2.851 -4.122 0.0516 0.0113 -0.0437
N6 -1.021 3.243 -2.486 -0.0073 0.0036 0.0039
C7 -2.441 2.332 -0.471 -0.0274 0.0073 0.0017
O8 -4.625 2.917 0.054 0.0298 -0.0048 -0.0103
C9 -0.844 0.396 0.923 0.0001 0.0012 -0.0061
S10 -1.788 -2.764 -0.088 -0.0021 0.0062 0.0044
C11 -4.884 -2.824 1.301 -0.0184 0.0164 -0.0368
H12 6.372 0.056 2.406 0.0040 0.0165 0.0167
H13 7.035 -2.855 0.875 0.0265 -0.0345 -0.0052
H14 3.233 -2.580 -1.575 -0.0032 -0.0181 -0.0157
H15 2.688 2.356 1.314 -0.0077 -0.0072 -0.0086
H16 -1.771 4.359 -3.873 0.0050 -0.0068 0.0099
H17 -1.063 0.576 2.977 0.0010 -0.0010 -0.0067
H18 -4.832 -2.563 3.259 0.0043 0.0053 0.0301
H19 -5.644 -4.661 0.922 -0.0031 -0.0116 -0.0030
H20 -6.192 -1.389 0.437 0.0164 -0.0134 0.0083

C#CCC[C@H](O)[C@@H](O)C#N:

Energy above the relaxed shape: 0.0574 hartree

atom x y z Fx Fy Fz
C1 6.421 -0.014 0.321 0.0006 0.0003 -0.0004
C2 4.575 -0.630 1.506 -0.0002 -0.0003 0.0002
C3 2.281 -1.378 2.852 0.0002 -0.0001 -0.0008
C4 0.070 -1.864 1.052 0.0127 -0.0236 -0.0171
C5 -0.668 0.489 -0.398 0.0079 -0.0583 -0.0037
O6 -1.580 1.799 1.611 -0.0093 0.1653 -0.0376
C7 -2.797 -0.057 -2.287 -0.0021 -0.0005 -0.0024
O8 -5.010 -0.853 -1.065 0.0004 0.0002 -0.0018
C9 -3.253 2.267 -3.780 -0.0004 0.0006 0.0003
N10 -3.535 4.172 -4.815 0.0002 0.0004 0.0002
H11 8.070 0.523 -0.690 -0.0003 -0.0001 0.0002
H12 1.761 0.101 4.185 0.0005 -0.0005 0.0002
H13 2.662 -3.082 3.945 0.0000 -0.0002 -0.0003
H14 -1.556 -2.524 2.126 -0.0006 0.0010 -0.0011
H15 0.579 -3.340 -0.292 0.0019 -0.0047 0.0019
H16 0.967 1.225 -1.422 -0.0001 0.0077 0.0048
H17 -1.502 3.942 0.626 -0.0125 -0.0868 0.0569
H18 -2.234 -1.558 -3.577 0.0004 0.0003 -0.0003
H19 -5.265 0.291 0.330 0.0007 -0.0007 0.0007

O=CC(=O)C(=O)c1ccco1:

Energy above the relaxed shape: 0.0141 hartree

atom x y z Fx Fy Fz
O1 1.395 -4.271 4.835 0.0133 0.0063 0.0064
C2 2.853 -2.506 4.704 -0.0379 -0.0109 -0.0221
C3 2.369 -0.474 2.701 0.0007 -0.0068 0.0308
O4 4.141 0.566 1.789 0.0277 0.0145 -0.0193
C5 -0.274 0.318 2.187 -0.0590 -0.0041 -0.0202
O6 -1.795 0.523 3.931 0.0231 0.0013 -0.0122
C7 -1.076 0.670 -0.529 0.0564 -0.0062 0.0348
C8 0.392 0.455 -2.701 -0.0338 0.0094 0.0093
C9 -1.315 1.080 -4.708 -0.0145 -0.0104 0.0498
C10 -3.585 1.457 -3.507 -0.0318 0.0306 -0.0309
O11 -3.455 1.379 -0.968 0.0055 -0.0115 -0.0133
H12 4.593 -2.329 5.724 0.0149 -0.0001 0.0104
H13 2.336 -0.039 -2.805 0.0082 -0.0014 0.0012
H14 -0.987 1.137 -6.635 0.0048 0.0006 -0.0310
H15 -5.448 2.139 -4.229 0.0225 -0.0116 0.0062